# Enthalpies of isomers of C7H10O6 (calculated, gas phase, 298.15 K, ±0.01 eV)

isomer	ΔH relative to the lowest isomer listed (eV)
COC(=O)[C@@H]1CO[C@@H](C(=O)OO)C1	0.000
COC(=O)[C@@H]1CO[C@H](C(=O)OO)C1	0.012